Conformers (computed, isolated molecules, atoms numbered as in the SMILES, hydrogens last, ±0.1 kcal/mol)

C/C(=N/[C@H]1OC[C@@H](C(N)=O)C[C@@]1(C)CCO)c1cc[nH]n1

| conformer | shape | relative energy (kcal/mol) |
| --- | --- | --- |
| 1 | C2-N3-C4-O5 88°; C6-C7-C8-N9 -138°; C7-C8-N9-H29 -1°; C11-C12-C14-C15 169°; C12-C14-C15-O16 66°; N3 on C4 axial; C8 on C7 equatorial; C13 on C12 axial; C14 on C12 equatorial | 0.00 |
| 2 | C2-N3-C4-O5 86°; C6-C7-C8-N9 -159°; C7-C8-N9-H29 -170°; C11-C12-C14-C15 -48°; C12-C14-C15-O16 -59°; N3 on C4 axial; C8 on C7 equatorial; C13 on C12 axial; C14 on C12 equatorial | 0.30 |
| 3 | C2-N3-C4-O5 87°; C6-C7-C8-N9 -151°; C7-C8-N9-H29 -11°; C11-C12-C14-C15 35°; C12-C14-C15-O16 -81°; N3 on C4 axial; C8 on C7 equatorial; C13 on C12 axial; C14 on C12 equatorial | 0.95 |
| 4 | C2-N3-C4-O5 122°; C6-C7-C8-N9 -98°; C7-C8-N9-H29 -180°; C11-C12-C14-C15 -55°; C12-C14-C15-O16 89°; N3 on C4 axial; C8 on C7 equatorial; C13 on C12 axial; C14 on C12 equatorial | 2.73 |
| 5 | C2-N3-C4-O5 -18°; C6-C7-C8-N9 155°; C7-C8-N9-H29 -28°; C11-C12-C14-C15 -80°; C12-C14-C15-O16 61°; N3 on C4 equatorial; C8 on C7 axial; C13 on C12 equatorial; C14 on C12 axial; hydrogen bond N9-H···O16 1.98 Å | 3.46 |

C/C(=N/O)[C@](N)(C[Si](C)(C)C)NC(=O)c1ncc(O)cc1[N+](=O)[O-]

| conformer | shape | relative energy (kcal/mol) |
| --- | --- | --- |
| 1 | C2-N3-O4-H28 -179°; C1-C2-C5-N6 -130°; C2-C5-N6-H29 60°; C2-C5-C7-Si8 168°; C5-C7-Si8-C9 165°; hydrogen bond N6-H···O14 2.17 Å; hydrogen bond N6-H···O4 2.08 Å | 0.00 |
| 2 | C2-N3-O4-H28 179°; C1-C2-C5-N6 7°; C2-C5-N6-H29 -179°; C2-C5-C7-Si8 56°; C5-C7-Si8-C9 58°; hydrogen bond N6-H···O14 2.21 Å; hydrogen bond N12-H···O4 2.09 Å | 0.77 |
| 3 | C2-N3-O4-H28 179°; C1-C2-C5-N6 25°; C2-C5-N6-H29 -175°; C2-C5-C7-Si8 -63°; C5-C7-Si8-C9 72°; hydrogen bond N6-H···O14 2.22 Å | 1.81 |
| 4 | C2-N3-O4-H28 178°; C1-C2-C5-N6 18°; C2-C5-N6-H29 166°; C2-C5-C7-Si8 -178°; C5-C7-Si8-C9 -173°; hydrogen bond N6-H···O14 1.99 Å; hydrogen bond N12-H···O4 2.00 Å | 3.33 |

C/C(=N/O)[C@H]([P@](c1nnon1)[C@H](Br)OC(=O)O)S(C)(=O)=O

| conformer | shape | relative energy (kcal/mol) |
| --- | --- | --- |
| 1 | C2-N3-O4-H25 -176°; C1-C2-C5-P6 -142°; C2-C5-P6-C7 142°; C5-P6-C7-N8 -26°; C5-P6-C12-Br13 163° | 0.00 |
| 2 | C2-N3-O4-H25 -175°; C1-C2-C5-P6 -142°; C2-C5-P6-C7 143°; C5-P6-C7-N8 -27°; C5-P6-C12-Br13 169° | 1.15 |
| 3 | C2-N3-O4-H25 -169°; C1-C2-C5-P6 -130°; C2-C5-P6-C7 -116°; C5-P6-C7-N8 -100°; C5-P6-C12-Br13 -67° | 2.47 |
| 4 | C2-N3-O4-H25 175°; C1-C2-C5-P6 50°; C2-C5-P6-C7 -95°; C5-P6-C7-N8 -92°; C5-P6-C12-Br13 -67° | 4.08 |
| 5 | C2-N3-O4-H25 -180°; C1-C2-C5-P6 94°; C2-C5-P6-C7 -100°; C5-P6-C7-N8 84°; C5-P6-C12-Br13 -63° | 5.43 |

C/C(=N/O)[C@H]([P@@](c1nnon1)[C@H](Br)OC(=O)O)S(C)(=O)=O

| conformer | shape | relative energy (kcal/mol) |
| --- | --- | --- |
| 1 | C2-N3-O4-H25 -166°; C1-C2-C5-P6 -138°; C2-C5-P6-C7 36°; C5-P6-C7-N8 50°; C5-P6-C12-Br13 -163° | 0.00 |
| 2 | C2-N3-O4-H25 -172°; C1-C2-C5-P6 -144°; C2-C5-P6-C7 45°; C5-P6-C7-N8 -161°; C5-P6-C12-Br13 -45° | 0.54 |
| 3 | C2-N3-O4-H25 -167°; C1-C2-C5-P6 -138°; C2-C5-P6-C7 33°; C5-P6-C7-N8 -130°; C5-P6-C12-Br13 -172°; hydrogen bond O17-H···O20 2.06 Å | 0.74 |
| 4 | C2-N3-O4-H25 173°; C1-C2-C5-P6 38°; C2-C5-P6-C7 60°; C5-P6-C7-N8 -163°; C5-P6-C12-Br13 -39° | 1.43 |
| 5 | C2-N3-O4-H25 177°; C1-C2-C5-P6 86°; C2-C5-P6-C7 -25°; C5-P6-C7-N8 70°; C5-P6-C12-Br13 -173° | 1.47 |

C/C(=N/O)[C@H]([P@@](c1nnon1)[C@@H](Br)OC(=O)O)S(C)(=O)=O

| conformer | shape | relative energy (kcal/mol) |
| --- | --- | --- |
| 1 | C2-N3-O4-H25 -171°; C1-C2-C5-P6 -143°; C2-C5-P6-C7 45°; C5-P6-C7-N8 -163°; C5-P6-C12-Br13 177° | 0.00 |
| 2 | C2-N3-O4-H25 177°; C1-C2-C5-P6 93°; C2-C5-P6-C7 -77°; C5-P6-C7-N8 56°; C5-P6-C12-Br13 -179° | 0.19 |
| 3 | C2-N3-O4-H25 174°; C1-C2-C5-P6 41°; C2-C5-P6-C7 62°; C5-P6-C7-N8 165°; C5-P6-C12-Br13 -57°; hydrogen bond O17-H···O20 1.96 Å | 0.67 |
| 4 | C2-N3-O4-H25 178°; C1-C2-C5-P6 93°; C2-C5-P6-C7 -61°; C5-P6-C7-N8 -121°; C5-P6-C12-Br13 179° | 1.46 |
| 5 | C2-N3-O4-H25 177°; C1-C2-C5-P6 -106°; C2-C5-P6-C7 -40°; C5-P6-C7-N8 76°; C5-P6-C12-Br13 72° | 1.72 |

C/C(=N/O)[C@]1(N(C)c2nncs2)C[C@H](O)[C@H](Cc2ccccn2)S1

| conformer | shape | relative energy (kcal/mol) |
| --- | --- | --- |
| 1 | C2-N3-O4-H28 -171°; C1-C2-C5-N6 116°; C2-C5-N6-C7 -12°; C5-N6-C8-N9 16°; C13-C14-O15-H36 170°; hydrogen bond O15-H···N23 2.01 Å | 0.00 |
| 2 | C2-N3-O4-H28 178°; C1-C2-C5-N6 -124°; C2-C5-N6-C7 -119°; C5-N6-C8-N9 -3°; C13-C14-O15-H36 -164°; hydrogen bond O15-H···N23 1.87 Å | 1.10 |
| 3 | C2-N3-O4-H28 -178°; C1-C2-C5-N6 -32°; C2-C5-N6-C7 150°; C5-N6-C8-N9 13°; C13-C14-O15-H36 -30°; hydrogen bond O15-H···O4 1.87 Å | 2.19 |
| 4 | C2-N3-O4-H28 -178°; C1-C2-C5-N6 -32°; C2-C5-N6-C7 149°; C5-N6-C8-N9 14°; C13-C14-O15-H36 -30°; hydrogen bond O15-H···O4 1.87 Å | 2.20 |